**Geometry and vibrations, computed (gas phase, Å, at the energy minimum)**

C[Si](C)(C)[C@@H]1C[C@@H]1/C=C/C(=O)O, C9H16O2Si:

28
C[Si](C)(C)[C@@H]1C[C@@H]1/C=C/C(=O)O
H 0.5075 0.8309 2.7965
C -0.3522 -1.5993 -0.5552
C -0.7809 1.9278 -0.8404
C -0.2478 1.0683 2.0456
H 2.6535 -0.7089 -1.9657
H 1.0066 -0.0044 -2.2939
H -0.9969 -0.8293 -0.9639
Si 0.5408 1.4880 0.4074
H 2.4920 2.7279 1.3098
C 1.6896 2.9488 0.6044
H -1.1978 2.9042 -0.5856
H -0.9069 0.2040 1.9492
C 1.6001 0.0518 -0.1500
H -0.3781 2.0011 -1.8517
H -1.6080 1.2181 -0.8525
O -3.1712 -2.0149 -0.6068
H 1.1508 3.8216 0.9762
H 2.1478 3.2198 -0.3480
C 1.0856 -1.3389 -0.5288
H 1.6987 -2.1667 -0.1992
C -0.9389 -2.7193 -0.1182
C 1.6872 -0.4331 -1.5712
H -3.7810 -4.0468 0.1738
H 2.5428 -0.0064 0.3858
O -2.8196 -4.0517 0.2599
C -2.4017 -2.8499 -0.1968
H -0.3803 -3.5455 0.2981
H -0.8417 1.9030 2.4211

Frequencies (harmonic, cm-1): 11, 35, 52, 100, 124, 150, 156, 161, 165, 174, 192, 214, 229, 243, 308, 336, 372, 442, 531, 578, 609, 645, 659, 680, 700, 704, 748, 768, 776, 837, 858, 860, 866, 870, 887, 917, 941, 987, 1012, 1050, 1075, 1126, 1146, 1198, 1239, 1263, 1288, 1291, 1298, 1314, 1324, 1370, 1433, 1459, 1460, 1462, 1470, 1474, 1479, 1497, 1701, 1791, 3025, 3026, 3028, 3104, 3108, 3110, 3110, 3111, 3118, 3118, 3136, 3164, 3177, 3201, 3228, 3777
Zero-point energy: 608.0 kJ/mol
Entropy at 298.15 K (vibrations below 60 cm^-1 counted as 60): 519.7 J/(mol K)
Rotational constants (GHz): 1.384, 0.397, 0.361

C[Si](C)(C)[C@@H]1C[C@@H]1/C=C\C(=O)O, C9H16O2Si:

28
C[Si](C)(C)[C@@H]1C[C@@H]1/C=C\C(=O)O
Si 0.1017 0.6255 -1.5582
C 0.1400 -2.1340 -0.4365
C -1.6906 0.3191 -2.0007
H 1.2448 -1.6004 1.4082
H 0.7074 1.6469 -3.7335
H -0.8942 -2.2026 -0.7463
H 1.9115 -0.9127 -0.7803
O 1.3521 -0.9830 3.5886
H 1.0105 -0.0905 -3.7536
C -0.7870 -0.2797 2.7370
H -1.8036 -0.6070 -2.5662
C -0.6848 -0.6284 1.4445
O -0.1425 -0.0301 4.9546
H -0.3237 2.1173 0.3790
H -1.5428 -0.4068 0.8179
C 0.2532 2.1856 -0.5439
H 1.2929 2.3689 -0.2689
C 0.2621 -0.4866 3.7462
H -0.1033 3.0528 -1.1022
C 1.0778 0.8092 -3.1406
H 2.1326 0.9919 -2.9306
C 0.8404 -0.8182 -0.6319
H -2.0524 1.1347 -2.6298
C 0.4359 -1.2842 0.7715
H -2.3476 0.2653 -1.1326
H 0.7077 -3.0456 -0.5446
H -1.6900 0.1916 3.0953
H 0.5918 -0.1987 5.5577

Frequencies (harmonic, cm-1): 28, 33, 48, 91, 134, 144, 150, 159, 169, 173, 201, 216, 223, 257, 322, 325, 387, 461, 559, 577, 617, 660, 676, 698, 701, 718, 740, 768, 777, 820, 836, 857, 861, 864, 877, 904, 928, 963, 1012, 1051, 1074, 1139, 1150, 1184, 1218, 1282, 1288, 1290, 1297, 1327, 1329, 1361, 1458, 1459, 1460, 1470, 1472, 1477, 1484, 1498, 1687, 1789, 3027, 3027, 3028, 3106, 3109, 3111, 3112, 3114, 3116, 3123, 3133, 3151, 3208, 3223, 3235, 3779
Zero-point energy: 608.8 kJ/mol
Entropy at 298.15 K (vibrations below 60 cm^-1 counted as 60): 518.5 J/(mol K)
Rotational constants (GHz): 1.544, 0.380, 0.362

C[Si](C)(C)[C@@H]1C[C@@H]1/C=C/OC(F)(F)F, C9H15F3OSi:

29
C[Si](C)(C)[C@@H]1C[C@@H]1/C=C/OC(F)(F)F
H 1.0467 -1.0207 -2.2276
C -0.7776 -1.2266 -0.9939
O -2.6785 1.9668 -1.2831
C 2.4062 0.7413 -0.3310
H 3.4261 -2.0800 0.8908
H 0.0292 -0.2742 2.7390
H -0.3631 0.9233 -1.2647
H 2.9700 0.2294 -1.1122
H 1.7311 1.4497 -0.8107
H 3.5193 -0.9178 2.2136
F -3.4345 2.3840 0.7670
C -2.4029 0.6153 -1.0751
C -3.6802 2.4681 -0.5413
F -3.8305 3.7381 -0.8613
C 0.5307 0.4283 2.0715
C 2.8351 -1.5319 1.6261
Si 1.5375 -0.4801 0.7888
H 3.1184 1.3223 0.2583
C 0.4519 -1.7416 -1.6836
F -4.8392 1.8378 -0.7574
H 1.1624 1.0754 2.6822
C -1.1472 0.1911 -1.1181
H -1.6169 -1.9081 -0.9495
H -3.2682 -0.0183 -0.9424
H 0.2914 -2.5962 0.3213
C 0.4392 -1.6423 -0.1757
H 2.3809 -2.2606 2.2991
H -0.2380 1.0474 1.6071
H 0.4005 -2.7200 -2.1371

Frequencies (harmonic, cm-1): 4, 26, 38, 65, 90, 122, 143, 146, 152, 168, 171, 198, 212, 216, 239, 272, 323, 338, 429, 443, 492, 513, 582, 623, 643, 661, 676, 689, 698, 704, 768, 772, 824, 841, 859, 863, 865, 881, 910, 923, 951, 973, 1051, 1072, 1124, 1141, 1194, 1204, 1237, 1254, 1276, 1289, 1291, 1297, 1319, 1324, 1351, 1424, 1458, 1460, 1461, 1470, 1473, 1478, 1499, 1734, 3026, 3026, 3029, 3106, 3108, 3110, 3110, 3113, 3118, 3120, 3135, 3159, 3186, 3208, 3226
Zero-point energy: 593.2 kJ/mol
Entropy at 298.15 K (vibrations below 60 cm^-1 counted as 60): 556.7 J/(mol K)
Rotational constants (GHz): 1.149, 0.250, 0.231

C[Si](C)(C)[C@@H]1C[C@@H]1/C=C\OC(F)(F)F, C9H15F3OSi:

29
C[Si](C)(C)[C@@H]1C[C@@H]1/C=C\OC(F)(F)F
C -0.8630 4.4322 -0.1345
Si 0.9296 -1.5968 -0.0903
C -1.4773 -0.9125 1.5364
H 1.2985 -3.6842 1.1996
F 0.1486 4.4901 -1.0033
H -1.8188 -1.0145 2.5552
H 0.3541 -2.9618 -2.0503
C -0.2273 -2.3648 -1.3450
C 2.0643 -0.3760 -0.9308
H -2.0489 -1.4730 0.8088
H 2.7742 0.0473 -0.2183
H -0.7813 -1.6282 -1.9265
F -1.9445 4.8903 -0.7718
H 0.5867 -0.6440 2.1923
H -0.9469 -3.0317 -0.8678
F -0.5988 5.2383 0.8746
C -1.2938 0.9317 -0.2388
H 2.6351 -2.5585 1.4301
H -1.5965 2.5693 -1.5708
C 1.9386 -2.9606 0.6931
C -1.3298 2.2120 -0.5888
H 1.4990 0.4500 -1.3641
O -1.0447 3.1953 0.3558
H -0.9039 1.1907 1.8664
H 2.5218 -3.4968 -0.0569
H 2.6367 -0.8515 -1.7288
C -0.9621 0.4292 1.1028
H -1.5506 0.2204 -1.0116
C 0.0008 -0.7422 1.2834

Frequencies (harmonic, cm-1): 7, 14, 26, 61, 92, 116, 144, 150, 153, 168, 172, 200, 206, 220, 225, 276, 337, 379, 435, 447, 555, 568, 588, 623, 636, 661, 675, 698, 702, 727, 742, 767, 776, 829, 858, 861, 864, 875, 911, 920, 930, 980, 1037, 1074, 1087, 1130, 1194, 1204, 1228, 1264, 1277, 1288, 1288, 1296, 1321, 1327, 1365, 1458, 1459, 1461, 1463, 1470, 1473, 1478, 1499, 1733, 3026, 3026, 3028, 3105, 3108, 3110, 3111, 3112, 3118, 3119, 3133, 3186, 3198, 3226, 3234
Zero-point energy: 593.9 kJ/mol
Entropy at 298.15 K (vibrations below 60 cm^-1 counted as 60): 555.1 J/(mol K)
Rotational constants (GHz): 1.235, 0.241, 0.231